# Geometry and vibrations of NC(=O)[C@H]1CNC1=O, C4H6N2O2 (computed, isolated molecules, Å, at the energy minimum)

Vibrational wavenumbers, cm⁻¹: 58, 115, 169, 234, 391, 417, 438, 496, 564, 612, 669, 710, 776, 849, 957, 976, 1055, 1083, 1136, 1161, 1179, 1209, 1278, 1305, 1391, 1402, 1537, 1640, 1771, 1842, 3088, 3110, 3151, 3554, 3632, 3704
Zero-point energy: 68.1 kcal/mol
Entropy at 298.15 K (vibrations below 60 cm^-1 counted as 60): 360.3 J/(mol K)
Rotational constants (GHz): 3.371, 1.937, 1.314

14
NC(=O)[C@H]1CNC1=O
H 0.0810 1.1036 -2.2576
O 2.1485 -0.9082 -0.0035
N -1.4912 0.1580 -1.1303
H 0.3412 -0.6402 -1.9470
C -0.0919 0.2817 -1.5687
C 1.2120 -0.4021 0.5818
O -1.9017 0.2725 1.1942
C 0.2626 0.5633 -0.0946
H 1.4720 -1.2856 2.3869
C -1.2313 0.3304 0.1934
N 0.9301 -0.6004 1.8921
H 0.0258 -0.3340 2.2483
H 0.5748 1.5858 0.1093
H -2.3320 -0.1247 -1.6042